## Isomers, calculated (isolated molecules, 298.15 K, ±0.2 kcal/mol)

### C11H20

isomer	enthalpy above the lowest of these (kcal/mol)
C=C[C@H]1CCC[C@@H](C(C)C)C1	0.0
C=C[C@H]1CCC[C@H](C(C)C)C1	1.9

### C12H20N2O2S

isomer	enthalpy above the lowest of these (kcal/mol)
C[C@H](CCOc1cnoc1)[C@H]1C[C@@H](CN)CS1	0.0
C[C@H](CCOc1cnoc1)[C@@H]1C[C@H](CN)CS1	0.7
C[C@H](CCOc1cnoc1)[C@@H]1C[C@@H](CN)CS1	0.8
C[C@H](CCOc1cnoc1)[C@H]1C[C@H](CN)CS1	1.0

### C2H4BrO3P

isomer	enthalpy above the lowest of these (kcal/mol)
O=P(O)(O)/C=C/Br	0.0
O=P(O)(O)/C=C\Br	2.7